**Conformers (calculated, gas phase, atoms numbered as in the SMILES, hydrogens last, ±0.1 kcal/mol)**

C[C@H]1C[C@H](Cl)CC[C@@H](Cc2cccc(B(O)O)c2)S1

conformer,shape,relative energy (kcal/mol)
1,C7-C8-C9-C10 -56°; C8-C9-C10-C11 -71°; C13-C14-B15-O16 -1°; C14-B15-O16-H37 180°; C14-B15-O17-H38 179°,0.00
2,C7-C8-C9-C10 -55°; C8-C9-C10-C11 113°; C13-C14-B15-O16 179°; C14-B15-O16-H37 179°; C14-B15-O17-H38 -180°,0.05
3,C7-C8-C9-C10 -163°; C8-C9-C10-C11 -101°; C13-C14-B15-O16 180°; C14-B15-O16-H37 180°; C14-B15-O17-H38 -180°,0.14
4,C7-C8-C9-C10 64°; C8-C9-C10-C11 85°; C13-C14-B15-O16 0°; C14-B15-O16-H37 -180°; C14-B15-O17-H38 -179°,0.42

C[C@H]1C[C@@H](Cl)CC[C@@H](Cc2cccc(B(O)O)c2)S1

conformer,shape,relative energy (kcal/mol)
1,C7-C8-C9-C10 -169°; C8-C9-C10-C11 -108°; C13-C14-B15-O16 -3°; C14-B15-O16-H37 -1°; C14-B15-O17-H38 180°,0.00
2,C7-C8-C9-C10 60°; C8-C9-C10-C11 87°; C13-C14-B15-O16 178°; C14-B15-O16-H37 180°; C14-B15-O17-H38 -1°,0.38
3,C7-C8-C9-C10 -66°; C8-C9-C10-C11 104°; C13-C14-B15-O16 -1°; C14-B15-O16-H37 180°; C14-B15-O17-H38 -180°,0.49
4,C7-C8-C9-C10 -175°; C8-C9-C10-C11 -108°; C13-C14-B15-O16 0°; C14-B15-O16-H37 -180°; C14-B15-O17-H38 -179°,1.32
5,C7-C8-C9-C10 -58°; C8-C9-C10-C11 -73°; C13-C14-B15-O16 2°; C14-B15-O16-H37 180°; C14-B15-O17-H38 -179°,2.91

NC[C@H](Br)N(c1cnnnc1)c1nnn[nH]1

conformer,shape,relative energy (kcal/mol)
1,H17-N1-C2-C3 173°; N1-C2-C3-Br4 47°; C2-C3-N5-C6 -140°; C3-N5-C6-C7 -26°; C3-N5-C12-N13 159°; hydrogen bond N16-H···N1 1.79 Å,0.00
2,H17-N1-C2-C3 169°; N1-C2-C3-Br4 178°; C2-C3-N5-C6 -162°; C3-N5-C6-C7 175°; C3-N5-C12-N13 113°; hydrogen bond N16-H···N1 2.04 Å,0.75
3,H17-N1-C2-C3 173°; N1-C2-C3-Br4 45°; C2-C3-N5-C6 -148°; C3-N5-C6-C7 -112°; C3-N5-C12-N13 166°; hydrogen bond N16-H···N1 1.80 Å,0.77
4,H17-N1-C2-C3 158°; N1-C2-C3-Br4 -173°; C2-C3-N5-C6 -126°; C3-N5-C6-C7 -144°; C3-N5-C12-N13 -145°,2.32
5,H17-N1-C2-C3 72°; N1-C2-C3-Br4 179°; C2-C3-N5-C6 37°; C3-N5-C6-C7 -133°; C3-N5-C12-N13 15°,3.37

CS(=O)(=O)[C@H]1CCCC[C@H]1NS(=O)(=O)c1ccccc1F

conformer,shape,relative energy (kcal/mol)
1,C1-S2-C5-C6 142°; C9-C10-N11-S12 -113°; C10-N11-S12-O13 -47°; N11-S12-C15-C16 -121°; S2 on C5 axial; N11 on C10 equatorial,0.00
2,C1-S2-C5-C6 140°; C9-C10-N11-S12 -100°; C10-N11-S12-O13 137°; N11-S12-C15-C16 -120°; S2 on C5 axial; N11 on C10 equatorial,1.35
3,C1-S2-C5-C6 -174°; C9-C10-N11-S12 -93°; C10-N11-S12-O13 -86°; N11-S12-C15-C16 -122°; S2 on C5 equatorial; N11 on C10 axial; hydrogen bond N11-H···O3 2.00 Å,2.11
4,C1-S2-C5-C6 89°; C9-C10-N11-S12 -87°; C10-N11-S12-O13 -39°; N11-S12-C15-C16 -123°; S2 on C5 axial; N11 on C10 equatorial; hydrogen bond N11-H···O3 2.04 Å,2.26
5,C1-S2-C5-C6 79°; C9-C10-N11-S12 -136°; C10-N11-S12-O13 173°; N11-S12-C15-C16 -100°; S2 on C5 axial; N11 on C10 equatorial; hydrogen bond N11-H···O4 1.99 Å,2.36